## Bond dissociation enthalpies, calculated (isolated molecules, 298.15 K, ±2 kJ/mol)

### BrC1C=CC=CC=C1

| bond | radicals formed | bond dissociation enthalpy (kJ/mol) |
| --- | --- | --- |
| C-Br | [Br] (bromine atom) + [CH]1C=CC=CC=C1 | 188 |
| C-H | Br[C]1C=CC=CC=C1 + [H] (hydrogen atom) | 314 |
| C-H | BrC1[C]=CC=CC=C1 + [H] (hydrogen atom) | 456 |
| C-H | BrC1C=[C]C=CC=C1 + [H] (hydrogen atom) | 451 |
| C-H | BrC1C=C[C]=CC=C1 + [H] (hydrogen atom) | 456 |

### C#CCC1C=CC=CC=C1

| bond | radicals formed | bond dissociation enthalpy (kJ/mol) |
| --- | --- | --- |
| C-C | [C]#C + [CH2]C1C=CC=CC=C1 | 527 |
| C-C | C#C[CH2] + [CH]1C=CC=CC=C1 | 223 |
| C-H | [C]#CCC1C=CC=CC=C1 + [H] (hydrogen atom) | 558 |
| C-H | C#C[CH]C1C=CC=CC=C1 + [H] (hydrogen atom) | 376 |
| C-H | C#CC[C]1C=CC=CC=C1 + [H] (hydrogen atom) | 314 |
| C-H | C#CCC1[C]=CC=CC=C1 + [H] (hydrogen atom) | 459 |
| C-H | C#CCC1C=[C]C=CC=C1 + [H] (hydrogen atom) | 449 |
| C-H | C#CCC1C=C[C]=CC=C1 + [H] (hydrogen atom) | 452 |

### C1=CC=CC(C2CCC2)C=C1

| bond | radicals formed | bond dissociation enthalpy (kJ/mol) |
| --- | --- | --- |
| C-C | [CH]1C=CC=CC=C1 + [CH]1CCC1 | 273 |
| C-H | [C]1=CC=CC(C2CCC2)C=C1 + [H] (hydrogen atom) | 452 |
| C-H | [C]1=CC(C2CCC2)C=CC=C1 + [H] (hydrogen atom) | 449 |
| C-H | [C]1=CC=CC=CC1C1CCC1 + [H] (hydrogen atom) | 458 |
| C-H | C1=CC=C[C](C2CCC2)C=C1 + [H] (hydrogen atom) | 310 |
| C-H | C1=CC=CC([C]2CCC2)C=C1 + [H] (hydrogen atom) | 415 |
| C-H | [CH]1CCC1C1C=CC=CC=C1 + [H] (hydrogen atom) | 420 |
| C-H | [CH]1CC(C2C=CC=CC=C2)C1 + [H] (hydrogen atom) | 418 |

### C1=CC=CC(C2CO2)C=C1

| bond | radicals formed | bond dissociation enthalpy (kJ/mol) |
| --- | --- | --- |
| C-C | [CH]1C=CC=CC=C1 + [CH]1CO1 | 293 |
| C-H | [C]1=CC=CC(C2CO2)C=C1 + [H] (hydrogen atom) | 452 |
| C-H | [C]1=CC(C2CO2)C=CC=C1 + [H] (hydrogen atom) | 450 |
| C-H | [C]1=CC=CC=CC1C1CO1 + [H] (hydrogen atom) | 460 |
| C-H | C1=CC=C[C](C2CO2)C=C1 + [H] (hydrogen atom) | 304 |
| C-H | C1=CC=CC([C]2CO2)C=C1 + [H] (hydrogen atom) | 431 |
| C-H | [CH]1OC1C1C=CC=CC=C1 + [H] (hydrogen atom) | 434 |

### C1=CC=CC(Cc2ccccc2)C=C1

| bond | radicals formed | bond dissociation enthalpy (kJ/mol) |
| --- | --- | --- |
| C-C | [CH]1C=CC=CC=C1 + [CH2]c1ccccc1 (benzyl radical) | 218 |
| C-C | [CH2]C1C=CC=CC=C1 + [c]1ccccc1 (phenyl radical) | 433 |
| C-H | [C]1=CC=CC(Cc2ccccc2)C=C1 + [H] (hydrogen atom) | 453 |
| C-H | [C]1=CC(Cc2ccccc2)C=CC=C1 + [H] (hydrogen atom) | 450 |
| C-H | [C]1=CC=CC=CC1Cc1ccccc1 + [H] (hydrogen atom) | 456 |
| C-H | C1=CC=C[C](Cc2ccccc2)C=C1 + [H] (hydrogen atom) | 308 |
| C-H | [CH](c1ccccc1)C1C=CC=CC=C1 + [H] (hydrogen atom) | 374 |
| C-H | [c]1ccccc1CC1C=CC=CC=C1 + [H] (hydrogen atom) | 470 |
| C-H | [c]1cccc(CC2C=CC=CC=C2)c1 + [H] (hydrogen atom) | 471 |
| C-H | [c]1ccc(CC2C=CC=CC=C2)cc1 + [H] (hydrogen atom) | 472 |

### C=C(C)C1C=CC=CC=C1

| bond | radicals formed | bond dissociation enthalpy (kJ/mol) |
| --- | --- | --- |
| C-C | C=[C]C1C=CC=CC=C1 + [CH3] (methyl radical) | 411 |
| C-C | C=[C]C + [CH]1C=CC=CC=C1 | 289 |
| C-H | [CH]=C(C)C1C=CC=CC=C1 + [H] (hydrogen atom) | 467 |
| C-H | [CH2]C(=C)C1C=CC=CC=C1 + [H] (hydrogen atom) | 368 |
| C-H | C=C(C)[C]1C=CC=CC=C1 + [H] (hydrogen atom) | 286 |
| C-H | C=C(C)C1[C]=CC=CC=C1 + [H] (hydrogen atom) | 449 |
| C-H | C=C(C)C1C=[C]C=CC=C1 + [H] (hydrogen atom) | 445 |
| C-H | C=C(C)C1C=C[C]=CC=C1 + [H] (hydrogen atom) | 455 |

### C=CC1C=CC=CC=C1

| bond | radicals formed | bond dissociation enthalpy (kJ/mol) |
| --- | --- | --- |
| C-C | [CH]=C (vinyl radical) + [CH]1C=CC=CC=C1 | 304 |
| C-H | [CH]=CC1C=CC=CC=C1 + [H] (hydrogen atom) | 464 |
| C-H | C=[C]C1C=CC=CC=C1 + [H] (hydrogen atom) | 454 |
| C-H | C=C[C]1C=CC=CC=C1 + [H] (hydrogen atom) | 281 |
| C-H | C=CC1[C]=CC=CC=C1 + [H] (hydrogen atom) | 453 |
| C-H | C=CC1C=[C]C=CC=C1 + [H] (hydrogen atom) | 446 |
| C-H | C=CC1C=C[C]=CC=C1 + [H] (hydrogen atom) | 454 |

### C=CCC1C=CC=CC=C1

| bond | radicals formed | bond dissociation enthalpy (kJ/mol) |
| --- | --- | --- |
| C-C | [CH]=C (vinyl radical) + [CH2]C1C=CC=CC=C1 | 423 |
| C-C | [CH2]C=C (allyl radical) + [CH]1C=CC=CC=C1 | 207 |
| C-H | [CH]=CCC1C=CC=CC=C1 + [H] (hydrogen atom) | 467 |
| C-H | C=[C]CC1C=CC=CC=C1 + [H] (hydrogen atom) | 451 |
| C-H | C=C[CH]C1C=CC=CC=C1 + [H] (hydrogen atom) | 360 |
| C-H | C=CC[C]1C=CC=CC=C1 + [H] (hydrogen atom) | 309 |
| C-H | C=CCC1[C]=CC=CC=C1 + [H] (hydrogen atom) | 459 |
| C-H | C=CCC1C=[C]C=CC=C1 + [H] (hydrogen atom) | 449 |
| C-H | C=CCC1C=C[C]=CC=C1 + [H] (hydrogen atom) | 452 |